Computed reaction thermochemistry (gas phase, 298.15 K, machine-learned potential, ±0.9 kcal/mol)

reaction                                                                             type                                             reaction enthalpy (kcal/mol)  Gibbs energy of reaction (kcal/mol)
CC(=O)Oc1ncccc1C(F)(F)F + O[N+](=O)[O-] = CC(=O)Oc1nc([N+](=O)[O-])ccc1C(F)(F)F + O  nitration of the aromatic ring with nitric acid  -26.1                         -24.7